## Electron affinities of radicals, calculated (isolated molecules, 298.15 K, machine-learned potential, ±0.6 kcal/mol)

radical: anion; electron affinity (kcal/mol)
- [CH2]C(=O)c1ccc2cc(C(=O)OC)oc2c1: [CH2-]C(=O)c1ccc2cc(C(=O)OC)oc2c1; 53.3